## Computed isomers (gas phase, 298.15 K, from a machine-learned potential, ±1 kJ/mol)

### C9H9N3O

isomer,enthalpy above the lowest of these (kJ/mol)
N#CC/C(Cc1ccncc1)=N\O,0
N#CC/C(Cc1ccncc1)=N/O,2

### C14H23F2N3O3

isomer,enthalpy above the lowest of these (kJ/mol)
O=C(N[C@@H]1OCNC[C@@H]1C(F)F)N1CC[C@H]2OCCC[C@@H]2C1,24
O=C(N[C@@H]1OCNC[C@@H]1C(F)F)N1CC[C@@H]2OCCC[C@@H]2C1,21
O=C(N[C@@H]1OCNC[C@H]1C(F)F)N1CC[C@@H]2OCCC[C@@H]2C1,26
O=C(N[C@@H]1OCNC[C@@H]1C(F)F)N1CC[C@@H]2OCCC[C@H]2C1,0

### C15H30Si

isomer,enthalpy above the lowest of these (kJ/mol)
CC(C)(C)[C@@H]1CC[C@@H]2CC[C@@H]2[C@@H]1[Si](C)(C)C,33
CC(C)(C)[C@@H]1CC[C@H]2CC[C@@H]2[C@@H]1[Si](C)(C)C,38
CC(C)(C)[C@@H]1CC[C@@H]2CC[C@H]2[C@H]1[Si](C)(C)C,29
CC(C)(C)[C@@H]1CC[C@@H]2CC[C@@H]2[C@H]1[Si](C)(C)C,0

### C4H9BO4S

isomer,enthalpy above the lowest of these (kJ/mol)
C[S@@](=O)[C@@H](O)/C=C/B(O)O,2
C[S@@](=O)[C@H](O)/C=C/B(O)O,6
C[S@@](=O)[C@@H](O)/C=C\B(O)O,0
C[S@@](=O)[C@H](O)/C=C\B(O)O,9